Calculated conformers of C#C[C@@H]1CCC[C@@H]2[C@H]1C[C@@H]2F (isolated molecules, atoms numbered as in the SMILES, hydrogens last, machine-learned potential, ±0.1 kcal/mol):

| conformer | shape | relative energy (kcal/mol) |
| --- | --- | --- |
| 1 | differs in other angles | 0.00 |
| 2 | differs in other angles | 1.41 |
| 3 | differs in other angles | 2.32 |
| 4 | differs in other angles | 3.10 |
| 5 | differs in other angles | 4.57 |